## Bond lengths and angles, calculated (gas phase, atoms numbered as in the SMILES, hydrogens last)

### O=C(Cl)/C=C/[C@@H](O)c1ccc(Cl)cc1

bond: length (Å)
O1=C2: 1.189
C2-Cl3: 1.791
C2-C4: 1.469
C4=C5: 1.334
C5-C6: 1.496
C6-O7: 1.415
C6-C8: 1.514
C8:C9: 1.390
C9:C10: 1.392
C10:C11: 1.386
C11-Cl12: 1.729
C11:C13: 1.391
C13:C14: 1.387
C14:C8: 1.395

angle: value (degrees)
O1-C2-Cl3: 119.4
O1-C2-C4: 125.0
Cl3-C2-C4: 115.6
C2-C4-C5: 124.7
C4-C5-C6: 123.6
C5-C6-O7: 108.5
C5-C6-C8: 110.2
O7-C6-C8: 112.1
C6-C8-C9: 120.8
C6-C8-C14: 119.8
C9-C8-C14: 119.3
C8-C9-C10: 120.7
C9-C10-C11: 119.0
C10-C11-Cl12: 119.5

### O=C(Cl)/C=C\[C@@H](O)c1ccc([N+](=O)[O-])cc1

bond: length (Å)
O1=C2: 1.192
C2-Cl3: 1.779
C2-C4: 1.470
C4=C5: 1.339
C5-C6: 1.500
C6-O7: 1.421
C6-C8: 1.517
C8:C9: 1.394
C9:C10: 1.389
C10:C11: 1.385
C11-N12: 1.469
N12=O13: 1.222
N12-O14: 1.222
C11:C15: 1.387
C15:C16: 1.387
C16:C8: 1.396

angle: value (degrees)
O1-C2-Cl3: 120.2
O1-C2-C4: 127.9
Cl3-C2-C4: 112.0
C2-C4-C5: 123.4
C4-C5-C6: 128.4
C5-C6-O7: 104.7
C5-C6-C8: 109.5
O7-C6-C8: 111.8
C6-C8-C9: 120.5
C6-C8-C16: 119.7
C9-C8-C16: 119.8
C8-C9-C10: 120.4
C9-C10-C11: 118.5
C10-C11-N12: 118.8

### O=C(Cl)/C=C\[C@@H](O)c1ccco1

bond: length (Å)
O1=C2: 1.191
C2-Cl3: 1.785
C2-C4: 1.469
C4=C5: 1.340
C5-C6: 1.508
C6-O7: 1.419
C6-C8: 1.490
C8:C9: 1.354
C9:C10: 1.434
C10:C11: 1.353
C11:O12: 1.363
O12:C8: 1.367

angle: value (degrees)
O1-C2-Cl3: 120.1
O1-C2-C4: 128.0
Cl3-C2-C4: 111.9
C2-C4-C5: 122.7
C4-C5-C6: 127.4
C5-C6-O7: 109.5
C5-C6-C8: 110.2
O7-C6-C8: 112.0
C6-C8-C9: 134.4
C6-C8-O12: 115.1
C9-C8-O12: 110.5
C8-C9-C10: 106.1
C9-C10-C11: 106.3
C10-C11-O12: 110.5